# Computed conformers of C=C[C@H]1C[C@@H]2CCC[C@@H]2N1 (gas phase, atoms numbered as in the SMILES, hydrogens last, from a machine-learned potential, ±0.4 kJ/mol)

{"conformer": "1", "shape": "C1-C2-C3-C4 127°", "energy_above_the_lowest_kj_per_mol": 0.00}
{"conformer": "2", "shape": "C1-C2-C3-C4 119°", "energy_above_the_lowest_kj_per_mol": 0.55}
{"conformer": "3", "shape": "C1-C2-C3-C4 1°", "energy_above_the_lowest_kj_per_mol": 3.79}
{"conformer": "4", "shape": "C1-C2-C3-C4 -109°", "energy_above_the_lowest_kj_per_mol": 3.80}
{"conformer": "5", "shape": "C1-C2-C3-C4 -109°", "energy_above_the_lowest_kj_per_mol": 5.16}